# Geometry (calculated, isolated molecules, Å, at the energy minimum)

34
C11H21NO
H 2.13 -2.01 2.17
H -3.07 1.38 -2.85
C -1.41 0.58 0.86
C 0.59 -0.31 -1.40
H -2.97 -0.37 -3.05
C 3.07 -0.11 2.03
H 0.56 1.47 0.85
H 3.83 -0.35 2.77
H -1.94 1.48 1.20
C -3.08 0.30 -0.97
H -1.22 -0.84 -2.13
H 1.40 -0.78 3.21
C 1.47 -0.78 -0.24
H -1.28 1.44 -1.09
H 2.83 0.96 2.13
C -1.61 0.48 -0.65
C 1.83 -0.96 2.22
H -1.90 -0.28 1.33
H 0.72 0.77 -1.53
O 3.66 -0.35 0.77
C -3.42 0.43 -2.45
H 0.03 0.88 2.41
C 0.04 0.64 1.34
H 0.94 -0.78 -2.32
C 2.77 0.02 -0.27
C 0.79 -0.68 1.13
H 0.04 -1.48 1.18
H -3.65 1.05 -0.41
H 2.54 1.09 -0.19
N -0.83 -0.62 -1.23
H 3.30 -0.14 -1.20
H 1.73 -1.83 -0.40
H -3.40 -0.68 -0.60
H -4.50 0.37 -2.61
SMILES: CC[C@H]1CC[C@@H]2CCOC[C@@H]2CN1